Geometry and vibrations of C#C[C@@]1(C)[C@@H](F)C[C@@]1(C)/C=N/O, C9H12FNO (calculated, gas phase, Å, at the energy minimum)

Harmonic vibrations (cm^-1): 57, 80, 129, 140, 180, 204, 216, 241, 278, 296, 305, 336, 354, 379, 401, 418, 480, 485, 554, 626, 644, 657, 659, 725, 803, 866, 921, 944, 964, 974, 1000, 1024, 1100, 1116, 1132, 1143, 1194, 1226, 1246, 1258, 1295, 1297, 1331, 1403, 1412, 1425, 1443, 1486, 1491, 1497, 1507, 1511, 1692, 2170, 3046, 3050, 3075, 3089, 3125, 3127, 3134, 3134, 3136, 3143, 3461, 3845
Zero-point energy: 508.9 kJ/mol
Entropy at 298.15 K (vibrations below 60 cm^-1 counted as 60): 457.5 J/(mol K)
Rotational constants (GHz): 1.386, 0.662, 0.587

24
C#C[C@@]1(C)[C@@H](F)C[C@@]1(C)/C=N/O
C -2.9127 -0.4468 -0.7887
C -1.8658 -0.5257 -0.1964
C -0.6159 -0.6145 0.5513
C -0.8448 -0.2574 2.0101
C 0.1089 -1.9464 0.2356
F -0.6740 -3.0290 -0.0727
C 0.8464 -1.2753 -0.9158
C 0.5807 0.0926 -0.2240
C 1.7219 0.4937 0.6966
C 0.1812 1.1945 -1.1439
N 0.7431 2.3345 -1.0665
O 0.2171 3.2062 -2.0314
H -3.8343 -0.3799 -1.3116
H 0.0658 -0.3860 2.5915
H -1.1742 0.7769 2.1014
H -1.6189 -0.8986 2.4289
H 0.7616 -2.2364 1.0578
H 0.2628 -1.3738 -1.8300
H 1.8835 -1.5469 -1.0960
H 1.4406 1.3260 1.3384
H 2.5750 0.8103 0.0995
H 2.0340 -0.3410 1.3225
H -0.5957 1.0111 -1.8814
H 0.7138 4.0119 -1.8754